Electron affinities of radicals (computed, gas phase, 298.15 K, from a machine-learned potential, ±2 kJ/mol)

radical: anion, electron affinity (kJ/mol)
[CH2]S(=O)(=O)c1ccc(CO)cn1: [CH2-]S(=O)(=O)c1ccc(CO)cn1, 239
[CH2]S(=O)(=O)c1ccc(O)nc1: [CH2-]S(=O)(=O)c1ccc(O)nc1, 242
[CH2]S(=O)(=O)c1ccc(Cl)cn1: [CH2-]S(=O)(=O)c1ccc(Cl)cn1, 247
[CH2]S(=O)(=O)c1ccc(CN)nc1: [CH2-]S(=O)(=O)c1ccc(CN)nc1, 251
[CH2]S(=O)(=O)c1ccc(S)nc1: [CH2-]S(=O)(=O)c1ccc(S)nc1, 253
CS(=O)(=O)c1ccc(C[O])nc1: CS(=O)(=O)c1ccc(C[O-])nc1, 254
[CH2]S(=O)(=O)c1ccc(C(=O)O)cn1: [CH2-]S(=O)(=O)c1ccc(C(=O)O)cn1, 257
[CH2]S(=O)(=O)c1ccc(CO)nc1: [CH2-]S(=O)(=O)c1ccc(CO)nc1, 261
[CH2]S(=O)(=O)c1ccc(Br)nc1: [CH2-]S(=O)(=O)c1ccc(Br)nc1, 269
CS(=O)(=O)c1ccc(C[O])cn1: CS(=O)(=O)c1ccc(C[O-])cn1, 271
[CH2]S(=O)(=O)c1ccc(C(N)=O)nc1: [CH2-]S(=O)(=O)c1ccc(C(N)=O)nc1, 271
[CH2]S(=O)(=O)c1ccc(C(F)(F)F)nc1: [CH2-]S(=O)(=O)c1ccc(C(F)(F)F)nc1, 281
[CH2]S(=O)(=O)c1ccc(C(=O)O)nc1: [CH2-]S(=O)(=O)c1ccc(C(=O)O)nc1, 293
[CH2]S(=O)(=O)c1ccc(C#N)nc1: [CH2-]S(=O)(=O)c1ccc(C#N)nc1, 293
CS(=O)(=O)c1ccc([S])nc1: CS(=O)(=O)c1ccc([S-])nc1, 318
CS(=O)(=O)c1ccc(C([NH])=O)nc1: CS(=O)(=O)c1ccc(C([NH-])=O)nc1, 327
CS(=O)(=O)c1ccc([O])nc1: CS(=O)(=O)c1ccc([O-])nc1, 351
CS(=O)(=O)c1ccc(C([O])=O)nc1: CS(=O)(=O)c1ccc(C(=O)[O-])nc1, 386
CS(=O)(=O)c1ccc(C([O])=O)cn1: CS(=O)(=O)c1ccc(C(=O)[O-])cn1, 415